Computed positions (Å) and forces (kJ/mol/Å, ±0.9), distorted molecules. Atoms in the order of the SMILES, hydrogens last

O=CCO[SiH2]CCO

Energy above the relaxed shape: 92.0 kJ/mol

atom x y z Fx Fy Fz
O1 -0.979 -1.398 -1.539 296.0 -40.7 43.2
C2 0.157 -1.894 -1.392 -311.1 -208.1 -41.7
C3 0.976 -2.027 -0.141 97.5 542.3 -77.2
O4 0.483 -1.180 0.894 -0.4 -198.6 -22.8
Si5 0.852 0.357 1.249 -122.0 132.9 -140.6
C6 0.042 1.572 -0.052 189.9 -141.1 -112.2
C7 -1.443 1.709 0.092 -81.1 141.5 148.4
O8 -2.047 0.482 0.520 39.9 -44.5 -128.1
H9 0.538 -2.639 -2.153 -9.3 102.1 -1.2
H10 1.140 -3.013 0.167 8.8 -136.7 34.7
H11 1.966 -1.531 -0.545 -98.7 -125.8 82.8
H12 0.322 0.691 2.555 6.3 -10.6 47.2
H13 2.293 0.495 1.121 53.1 9.7 8.0
H14 0.281 1.062 -1.067 -11.1 94.6 129.0
H15 0.614 2.531 0.016 -59.1 -54.9 -30.4
H16 -1.554 2.455 0.956 -35.8 -106.7 -94.2
H17 -1.989 2.193 -0.770 65.7 -73.5 56.5
H18 -1.819 -0.227 -0.152 -28.6 118.2 98.7

Bond to hydrogen, length, relaxed length, force on H away from its neighbour:
C2–H9 1.131 1.104 -69.6
C3–H10 1.046 1.095 140.5
C3–H11 1.179 1.101 -164.2
Si5–H12 1.448 1.468 37.8
Si5–H13 1.453 1.485 52.9
C6–H14 1.161 1.094 -156.6
C6–H15 1.119 1.094 -79.1
C7–H16 1.147 1.090 -136.9
C7–H17 1.129 1.093 -106.4
O8–H18 1.003 0.964 -156.2

C[C@H](C[C@@H]1CO1)OC(=O)Cc1ccncc1

Energy above the relaxed shape: 243.3 kJ/mol

atom x y z Fx Fy Fz
C1 -3.805 -0.214 -0.902 -0.9 0.4 -1.4
C2 -2.464 -0.651 -0.362 0.4 -5.1 0.8
C3 -2.506 -0.929 1.134 2.1 2.7 -0.3
C4 -1.178 -1.317 1.718 -0.5 1.9 0.3
C5 -0.839 -0.994 3.101 0.4 -1.5 -1.2
O6 -0.284 -0.234 2.022 0.0 -0.2 -0.1
O7 -1.547 0.435 -0.604 4.4 3.3 -0.6
C8 -0.266 0.100 -0.848 -4.2 -4.6 -0.6
O9 0.123 -1.026 -1.007 -0.9 1.6 -0.4
C10 0.590 1.344 -0.896 1.9 -0.2 1.6
C11 2.057 1.040 -0.911 -33.0 -73.1 197.1
C12 2.671 0.450 0.191 -187.7 98.0 -133.8
C13 4.032 0.189 0.141 -158.4 -234.7 631.1
N14 4.988 0.301 -0.595 96.4 391.6 -978.7
C15 4.212 1.033 -1.961 103.3 -88.3 160.4
C16 2.854 1.332 -2.009 245.4 -36.6 -35.4
H17 -3.740 -0.015 -1.969 0.1 0.1 0.1
H18 -4.547 -0.995 -0.739 0.0 -0.2 0.2
H19 -4.139 0.693 -0.400 -0.4 0.4 0.5
H20 -2.096 -1.527 -0.895 -0.5 1.4 0.5
H21 -3.218 -1.739 1.310 -1.7 -1.8 -0.1
H22 -2.875 -0.041 1.652 0.5 -0.4 -0.2
H23 -0.678 -2.159 1.254 -0.2 -0.6 0.1
H24 -1.558 -0.460 3.709 -0.1 1.0 0.2
H25 -0.127 -1.610 3.635 0.1 0.0 0.5
H26 0.324 1.944 -0.025 0.6 -0.8 -1.4
H27 0.297 1.916 -1.778 -1.5 1.5 -1.9
H28 2.091 0.190 1.067 14.9 -2.2 -4.4
H29 4.529 -0.270 0.986 -108.0 -40.2 149.5
H30 4.848 1.256 -2.808 18.0 -13.8 23.4
H31 2.432 1.788 -2.896 9.7 0.4 -5.5

Bond to hydrogen, length, relaxed length, force on H away from its neighbour:
C1–H17 1.087 1.087 -0.1
C1–H18 1.090 1.090 0.2
C1–H19 1.089 1.089 0.7
C2–H20 1.089 1.089 -1.5
C3–H21 1.093 1.093 2.4
C3–H22 1.092 1.092 -0.6
C4–H23 1.084 1.084 0.3
C5–H24 1.082 1.082 0.7
C5–H25 1.082 1.082 0.3
C10–H26 1.091 1.091 -1.7
C10–H27 1.091 1.091 2.7
C12–H28 1.082 1.082 -11.0
C13–H29 1.082 1.082 84.2
C15–H30 1.082 1.082 -10.6
C16–H31 1.083 1.083 0.9

CO/C(CN)=N/C[N+](=O)[O-]

Energy above the relaxed shape: 36.5 kJ/mol

atom x y z Fx Fy Fz
C1 1.748 1.782 1.012 4.8 -1.2 -1.4
O2 1.564 0.932 -0.123 1.6 0.7 -0.9
C3 0.630 -0.017 -0.010 -0.4 1.4 4.9
C4 0.510 -0.771 -1.314 -0.6 -0.6 -0.4
N5 0.060 0.048 -2.429 0.2 2.3 0.1
N6 -0.004 -0.147 1.090 5.5 3.4 -5.8
C7 -1.016 -1.138 1.195 129.1 105.0 -591.2
N8 -2.336 -0.674 0.596 1.9 3.9 -13.1
O9 -3.344 -1.131 1.103 2.2 -1.6 4.1
O10 -2.302 0.078 -0.363 -2.6 0.4 -0.1
H11 2.516 2.490 0.717 -1.6 -1.4 0.5
H12 2.068 1.200 1.873 -0.6 0.2 -0.5
H13 0.821 2.292 1.254 -2.8 1.6 0.9
H14 1.495 -1.174 -1.551 -0.3 0.3 -0.2
H15 -0.171 -1.610 -1.207 0.2 -0.5 0.1
H16 0.688 0.832 -2.547 -0.4 -1.0 -0.3
H17 -0.853 0.428 -2.214 0.4 -0.9 -0.2
H18 -0.819 -2.081 0.681 1.5 2.6 -8.1
H19 -1.226 -1.316 2.108 -138.2 -114.9 611.7

Bond to hydrogen, length, relaxed length, force on H away from its neighbour:
C1–H11 1.085 1.085 -2.2
C1–H12 1.087 1.087 -0.7
C1–H13 1.085 1.085 3.3
C4–H14 1.090 1.090 -0.3
C4–H15 1.086 1.086 0.3
N5–H16 1.011 1.011 -1.0
N5–H17 1.012 1.012 -0.7
C7–H18 1.092 1.092 1.8
C7–H19 0.954 1.084 637.5

O=C(CBr)/N=C\CO

Energy above the relaxed shape: 14.6 kJ/mol

atom x y z Fx Fy Fz
O1 0.500 1.386 0.911 -0.9 -1.2 -2.2
C2 -0.192 1.092 -0.042 0.6 1.4 -0.9
C3 -1.602 1.599 -0.191 0.1 -1.2 1.9
Br4 -2.813 0.089 -0.015 0.2 0.9 -0.4
N5 0.278 0.361 -1.135 -5.0 9.5 6.2
C6 0.749 -0.810 -0.960 -139.0 150.5 283.1
C7 0.812 -1.520 0.371 -5.1 6.3 2.6
O8 1.996 -1.136 1.042 0.2 0.9 1.1
H9 -1.836 2.295 0.604 -0.3 0.0 0.1
H10 -1.774 2.020 -1.174 -0.4 0.5 -0.7
H11 1.157 -1.257 -1.755 147.8 -164.1 -290.9
H12 -0.082 -1.292 0.958 1.0 -1.5 0.9
H13 0.865 -2.595 0.222 1.1 -0.9 -0.4
H14 1.903 -0.194 1.231 -0.3 -1.1 -0.4

Bond to hydrogen, length, relaxed length, force on H away from its neighbour:
C3–H9 1.082 1.082 0.1
C3–H10 1.083 1.083 0.9
C6–H11 0.999 1.087 365.2
C7–H12 1.094 1.094 -0.6
C7–H13 1.087 1.087 1.0
O8–H14 0.965 0.965 -1.1

COc1ccc(/C(C)=C\P(C)C)cc1

Energy above the relaxed shape: 908.4 kJ/mol

atom x y z Fx Fy Fz
C1 -2.313 -0.573 4.202 -97.0 -32.4 -256.4
O2 -1.094 -1.117 3.808 229.5 -335.5 79.3
C3 -0.438 -0.877 2.688 -847.9 1026.0 -84.7
C4 -1.039 0.524 1.995 433.8 -325.5 -182.6
C5 -0.226 0.876 0.752 -446.1 118.3 421.8
C6 0.905 0.268 0.287 -386.4 -425.7 539.2
C7 1.415 0.822 -0.839 812.2 -155.6 255.2
C8 2.960 0.933 -0.441 -311.0 464.4 -754.7
C9 0.881 1.064 -1.949 -136.3 145.4 -581.8
P10 -0.787 0.677 -2.424 -81.2 473.3 25.8
C11 -0.753 0.788 -4.241 418.1 -709.3 260.1
C12 -0.957 -0.910 -1.944 -283.2 -618.6 -276.5
C13 1.204 -0.953 1.072 643.8 234.2 -628.1
C14 0.580 -1.404 2.103 -87.5 -94.2 154.0
H15 -3.098 -0.723 3.257 167.2 86.6 238.6
H16 -2.047 0.493 4.448 -128.8 -92.5 22.2
H17 -2.586 -1.312 4.975 -35.2 123.3 11.9
H18 -1.892 1.120 2.391 92.5 -62.1 -60.2
H19 -0.616 1.784 0.287 34.0 -23.3 -21.8
H20 3.130 1.706 0.183 27.9 239.9 222.2
H21 3.535 1.465 -1.703 -141.8 -72.9 298.7
H22 3.731 0.342 -0.458 300.7 -476.0 49.8
H23 1.439 1.504 -2.805 2.5 -18.2 89.0
H24 -0.323 1.636 -4.491 90.7 403.5 -179.8
H25 0.122 -0.128 -4.552 -202.7 238.7 47.4
H26 -1.603 0.309 -4.516 -271.4 -15.3 -164.8
H27 -2.035 -1.287 -2.361 198.0 99.7 76.2
H28 -1.083 -1.119 -0.933 15.2 9.9 176.6
H29 -0.334 -1.734 -2.409 2.7 102.4 51.3
H30 2.257 -1.503 0.900 -242.9 119.4 -20.8
H31 0.829 -2.192 2.626 230.3 -428.3 192.9

Bond to hydrogen, length, relaxed length, force on H away from its neighbour:
C1–H15 1.238 1.090 -298.7
C1–H16 1.126 1.092 -113.2
C1–H17 1.104 1.085 -65.5
C4–H18 1.113 1.078 -125.5
C5–H19 1.092 1.080 -22.2
C8–H20 1.008 1.091 326.3
C8–H21 1.485 1.088 -334.8
C8–H22 0.972 1.090 527.3
C9–H23 1.113 1.088 -74.4
C11–H24 0.983 1.089 433.4
C11–H25 1.304 1.091 -314.9
C11–H26 1.014 1.090 279.5
C12–H27 1.216 1.090 -232.6
C12–H28 1.040 1.088 167.8
C12–H29 1.133 1.091 -94.1
C13–H30 1.200 1.082 -264.8
C14–H31 0.978 1.080 506.9

C/C(C#N)=C/c1ccc(N)cc1

Energy above the relaxed shape: 194.4 kJ/mol

atom x y z Fx Fy Fz
C1 1.384 3.493 1.090 -197.1 69.6 428.3
C2 1.229 2.071 0.736 191.9 -3.7 -25.6
C3 2.467 1.322 0.613 -140.2 128.1 -18.7
N4 3.524 0.915 0.427 117.7 -69.0 0.0
C5 0.055 1.539 0.507 -299.7 -86.6 -73.2
C6 -0.299 0.217 -0.040 204.6 -132.7 47.9
C7 0.650 -0.836 -0.334 -171.1 154.6 46.0
C8 0.156 -2.070 -0.678 269.6 -157.6 -137.8
C9 -1.150 -2.422 -0.875 -463.3 214.1 125.3
N10 -1.626 -3.655 -1.232 67.2 40.8 -67.9
C11 -2.175 -1.422 -0.579 1289.4 274.6 110.9
C12 -1.609 -0.153 -0.146 -467.9 33.1 7.2
H13 1.849 3.483 2.207 -76.3 55.6 -248.5
H14 0.302 3.969 1.202 220.0 -88.7 -23.1
H15 1.944 4.104 0.434 76.6 32.3 -59.1
H16 -0.842 2.183 0.709 92.5 -53.0 -35.5
H17 1.698 -0.634 -0.241 26.4 -32.3 -14.5
H18 0.907 -2.828 -1.011 -51.6 50.2 58.8
H19 -2.544 -3.978 -1.023 -26.6 32.2 24.0
H20 -0.936 -4.336 -1.210 96.0 -157.3 -8.2
H21 -3.071 -1.593 -0.657 -901.1 -154.2 -69.2
H22 -2.398 0.659 0.169 142.7 -150.2 -67.3

Bond to hydrogen, length, relaxed length, force on H away from its neighbour:
C1–H13 1.210 1.090 -259.2
C1–H14 1.187 1.087 -238.2
C1–H15 1.057 1.089 95.9
C5–H16 1.123 1.084 -110.7
C7–H17 1.071 1.077 18.5
C8–H18 1.118 1.083 -86.2
N10–H19 0.995 1.006 19.1
N10–H20 0.970 1.005 178.6
C11–H21 0.916 1.082 916.6
C12–H22 1.175 1.082 -217.6

CC#C[C@H]1C(=O)N[C@@H]1c1ccncc1

Energy above the relaxed shape: 818.4 kJ/mol

atom x y z Fx Fy Fz
C1 3.194 0.046 -3.272 193.7 -43.7 792.3
C2 2.022 -0.181 -2.389 -371.4 9.1 72.3
C3 0.895 -0.313 -1.809 1414.7 187.3 -747.2
C4 -0.171 -0.414 -1.179 -375.2 -797.6 787.6
C5 -0.789 -1.986 -1.331 -28.7 -237.8 509.6
O6 -1.150 -2.959 -1.963 98.3 301.8 11.9
N7 -0.688 -2.053 0.256 -11.0 90.4 -205.5
C8 -0.108 -0.714 0.555 560.7 -526.0 -480.3
C9 -0.805 0.132 1.357 339.0 534.0 171.8
C10 -0.132 1.270 1.956 786.5 -509.4 -487.6
C11 -0.687 2.060 2.758 343.1 754.3 395.2
N12 -1.922 2.191 2.953 -730.6 -182.7 -34.0
C13 -2.689 1.294 2.267 -179.7 -236.5 137.9
C14 -2.090 0.196 1.388 -534.4 212.7 367.3
H15 4.111 0.546 -2.571 -231.2 -123.3 -145.6
H16 3.238 0.624 -4.040 -117.8 385.5 -449.8
H17 3.633 -0.819 -3.569 95.7 -279.9 -62.2
H18 -0.845 0.169 -1.439 -623.8 546.1 -174.0
H19 -0.750 -2.822 0.955 5.9 71.5 -108.2
H20 1.160 -0.836 0.812 -352.3 65.7 -59.0
H21 1.173 1.440 1.763 -401.7 -85.5 58.1
H22 -0.073 2.957 3.270 -91.2 -219.9 -102.6
H23 -3.891 1.086 2.715 351.6 110.2 -176.1
H24 -2.564 -0.726 1.181 -140.4 -26.2 -71.7

Bond to hydrogen, length, relaxed length, force on H away from its neighbour:
C1–H15 1.258 1.088 -298.7
C1–H16 0.962 1.088 585.2
C1–H17 1.014 1.088 298.3
C4–H18 0.928 1.089 844.6
N7–H19 1.041 1.007 -125.8
C8–H20 1.300 1.090 -361.6
C10–H21 1.330 1.083 -413.5
C11–H22 1.202 1.084 -254.5
C13–H23 1.300 1.083 -403.6
C14–H24 1.057 1.081 99.8

Cl[C@H](c1ccccc1)C1CCC1

Energy above the relaxed shape: 156.5 kJ/mol

atom x y z Fx Fy Fz
Cl1 0.105 0.477 2.832 19.0 37.3 65.1
C2 -0.322 -0.051 1.213 -70.6 -59.2 -94.2
C3 0.829 -0.645 0.488 326.5 -36.2 8.2
C4 2.109 0.033 0.315 -465.7 274.6 184.0
C5 3.116 -0.538 -0.363 419.7 358.6 -38.0
C6 3.143 -1.832 -0.750 -625.3 72.1 187.0
C7 1.885 -2.505 -0.623 270.1 -207.1 -56.6
C8 0.826 -1.983 0.059 -80.2 138.3 -9.0
C9 -0.961 1.063 0.404 -128.5 -155.6 15.3
C10 -2.359 1.614 0.824 68.2 -165.1 46.8
C11 -2.723 1.686 -0.635 57.9 66.2 -238.7
C12 -1.509 0.683 -0.994 -288.1 13.0 239.8
H13 -1.029 -0.881 1.350 -11.3 40.6 1.8
H14 2.080 1.159 0.699 56.8 -244.6 -96.4
H15 4.013 0.238 -0.587 -173.1 -220.5 50.1
H16 3.865 -2.174 -1.292 410.3 -225.5 -282.9
H17 1.869 -3.569 -0.992 -26.7 118.7 42.1
H18 -0.071 -2.550 0.150 -52.2 -41.1 12.9
H19 -0.271 1.812 0.226 138.4 173.3 11.1
H20 -2.324 2.471 1.452 -26.4 81.6 21.6
H21 -2.906 0.817 1.359 14.2 27.3 -22.6
H22 -3.729 1.483 -1.057 52.6 -23.9 68.5
H23 -2.454 2.668 -1.067 -7.4 -24.6 35.7
H24 -1.939 -0.308 -0.993 12.5 -46.3 -0.4
H25 -0.930 0.820 -1.839 109.5 48.1 -151.3

Bond to hydrogen, length, relaxed length, force on H away from its neighbour:
C2–H13 1.099 1.089 -23.2
C4–H14 1.190 1.082 -263.9
C5–H15 1.207 1.082 -279.7
C6–H16 0.965 1.081 545.6
C7–H17 1.126 1.080 -125.5
C8–H18 1.065 1.083 66.9
C9–H19 1.034 1.092 216.0
C10–H20 1.063 1.087 77.7
C10–H21 1.105 1.092 -37.7
C11–H22 1.110 1.088 -69.4
C11–H23 1.106 1.089 -37.6
C12–H24 1.080 1.090 37.5
C12–H25 1.033 1.086 191.4